Reaction energies, calculated (gas phase, 298.15 K, ±0.7 kcal/mol)

{"reaction": "FCC=C=CCc1ccccc1 + ClCl (chlorine) ⇌ FCC=C=CCc1ccccc1Cl + Cl (hydrogen chloride)", "type": "chlorination of the aromatic ring", "heat_of_reaction_kcal_per_mol": -30.0, "delta_g_kcal_per_mol": -29.1}
{"reaction": "O=C(CC1CC1)OCC1CC1 + ClCl (chlorine) ⇌ O=C(CC1CC1Cl)OCC1CC1 + Cl (hydrogen chloride)", "type": "chlorination of a saturated carbon", "heat_of_reaction_kcal_per_mol": -28.5, "delta_g_kcal_per_mol": -27.5}
{"reaction": "FC1OC1Br + N (ammonia) ⇌ NC1OC1F + Br (hydrogen bromide)", "type": "exchange of bromine for amino", "heat_of_reaction_kcal_per_mol": -5.4, "delta_g_kcal_per_mol": -4.6}